Geometry, calculated (gas phase, Å, at the energy minimum)

16
C6H8ClN
H -1.119 1.232 -0.432
H 0.755 -1.367 -3.239
C -0.240 1.277 0.218
H -1.003 -1.110 2.004
C 0.333 -1.775 -1.050
C 0.551 -1.547 -2.213
H -1.674 -0.696 0.412
H -0.536 -2.927 0.467
C 0.040 -2.007 0.362
N 0.079 0.340 1.008
C -0.749 -0.850 0.978
H 0.973 -2.135 0.912
H 1.374 2.489 0.892
C 0.599 2.507 0.134
H 1.036 2.615 -0.855
Cl -0.418 3.953 0.401

Structure: C#CCC/N=C/CCl

17
C6H9NO
H -1.397 -0.963 -1.259
H -1.309 1.195 -0.838
H 2.024 3.297 -0.089
H 0.101 -1.757 -1.768
H 0.660 -2.232 0.602
O 0.327 2.294 -0.482
C -1.084 -1.384 1.393
H -0.838 -3.000 0.086
C -1.687 -0.810 2.265
C -0.363 -1.182 -0.967
H 2.246 1.871 -1.145
H 1.978 1.642 0.588
H -2.212 -0.317 3.044
C -0.370 -2.039 0.300
C -0.232 1.101 -0.705
N 0.418 0.019 -0.756
C 1.738 2.267 -0.269

Structure: C#CCC/N=C/OC

25
C11H10N2O2
C -2.109 0.650 -2.341
H 1.385 -2.395 2.827
H -1.218 -1.256 -0.950
N -1.384 0.800 -1.097
O 2.511 -1.356 4.649
C 0.834 -0.599 -3.790
H -0.247 1.876 0.919
C -0.990 -0.269 -0.535
H 1.119 1.861 3.023
H 0.017 -2.387 0.738
H -2.449 -0.379 -2.500
H 1.654 -1.265 -3.897
C 1.020 -1.476 2.397
H -2.979 1.305 -2.311
H -1.812 1.100 -4.423
C 0.257 -1.457 1.237
N 2.114 -0.276 4.238
C -1.217 1.079 -3.510
C 0.867 0.949 2.506
C 0.113 0.951 1.346
O 2.337 0.799 4.774
H -0.852 2.090 -3.328
C -0.084 0.174 -3.684
C 1.310 -0.268 3.009
C -0.196 -0.251 0.703

Structure: C#CCC/N=C/c1ccc([N+](=O)[O-])cc1

15
C7H7N
C 0.290 0.754 -1.534
H 1.491 2.267 -2.362
H -0.886 -2.476 1.514
H 0.029 -1.587 0.285
C 0.012 -0.713 2.185
H 1.527 0.734 -3.233
C 0.560 -0.070 3.044
C -0.652 -1.483 1.134
H -2.802 0.464 -0.499
N -1.915 -0.852 0.746
C -0.696 0.394 -0.934
C 1.488 1.185 -2.244
H 1.041 0.494 3.803
C -1.868 -0.006 -0.210
H 2.382 0.895 -1.696

Structure: C#CC/N=C\C#CC

14
C6H6N2
H 1.267 -1.988 -0.688
C -0.474 0.131 0.609
C 1.274 -0.916 -0.492
C 1.998 -0.239 -1.566
H 3.131 0.824 -3.215
C -1.881 0.648 0.735
N -0.115 -0.467 -0.445
C -2.497 0.217 1.991
N -2.956 -0.130 2.993
H -2.467 0.293 -0.109
C 2.602 0.329 -2.439
H 1.793 -0.750 0.458
H 0.201 0.310 1.452
H -1.875 1.739 0.717

Structure: C#CC/N=C/CC#N

14
C6H6N2
H 1.808 -1.121 -2.903
C 1.653 -0.545 -0.716
H -0.964 2.051 0.744
H -1.082 -0.108 -1.038
H 2.544 -0.003 1.094
C -0.435 1.114 0.594
C 1.546 -0.152 0.689
C -2.680 0.159 0.283
C 1.726 -0.850 -1.879
N 0.800 1.098 0.878
H -0.943 -0.986 0.468
N -3.803 0.340 0.489
H 1.085 -0.963 1.260
C -1.254 -0.034 0.037

Structure: C#CC/N=C\CC#N